# Geometry of N#Cn1nncc1C(=O)NCS(=O)(=O)c1ccccc1, C11H9N5O3S, computed (isolated molecules, Å, at the energy minimum)

29
C11H9N5O3S
C 1.9773 1.2059 -0.3443
C -1.7136 -0.5547 0.5143
H -2.1580 2.7949 -1.0012
H -2.8329 -1.3938 -1.1125
H 2.3375 3.2077 0.5270
O 0.4356 0.2660 -1.8474
C -2.0268 -1.5473 -0.4090
S -2.5461 0.9885 0.4202
C 2.7255 -1.0890 -0.8256
H 0.3316 -3.8013 0.4932
C 0.6465 1.0918 -0.9838
N 3.8886 1.7486 0.6594
C -0.2549 -2.8944 0.5104
N 4.0335 0.5314 0.2701
H -1.5124 -3.5006 -1.1204
C -1.6536 1.8358 -0.8937
N -0.2733 1.9935 -0.5349
C -0.6935 -0.7192 1.4474
O -2.2625 1.7278 1.6192
H -1.7304 1.2545 -1.8080
H -0.0851 2.4765 0.3292
H 0.8327 -2.0474 2.1576
O -3.8874 0.7996 -0.0390
C 0.0364 -1.9018 1.4415
N 2.6503 -2.1886 -1.1759
N 2.8717 0.1727 -0.3628
C -1.2890 -2.7234 -0.4048
H -0.4953 0.0648 2.1644
C 2.6476 2.2018 0.3093

Rotational constants (GHz): 0.526, 0.277, 0.218